# Computed reaction enthalpies from bond strengths (gas phase, 298.15 K, bond dissociation enthalpies in kJ/mol, ±2 kJ/mol)

C#CCC(N)CC1CC1 + bromine (BrBr) -> C#CCC(N)Br + BrCC1CC1
Broken: C-C in C#CCC(N)CC1CC1 337.9, Br-Br in bromine (BrBr) 192.5
Formed: C-Br in C#CCC(N)Br 285.7, C-Br in BrCC1CC1 287.7
ΔH = 530.4 - 573.4 = -43.0 kJ/mol

C#CCC(N)F + hydrogen chloride (Cl) -> C#CCC(F)Cl + ammonia (N)
Broken: C-N in C#CCC(N)F 405.2, Cl-H in hydrogen chloride (Cl) 431.1
Formed: C-Cl in C#CCC(F)Cl 357.6, N-H in ammonia (N) 448.6
ΔH = 836.3 - 806.2 = 30.1 kJ/mol

C#CCC(N)c1ccc(C(F)(F)F)cc1 + hydrogen bromide (Br) -> C#CCC(Br)c1ccc(C(F)(F)F)cc1 + ammonia (N)
Broken: C-N in C#CCC(N)c1ccc(C(F)(F)F)cc1 321.5, Br-H in hydrogen bromide (Br) 364.7
Formed: C-Br in C#CCC(Br)c1ccc(C(F)(F)F)cc1 245.8, N-H in ammonia (N) 448.6
ΔH = 686.2 - 694.4 = -8.2 kJ/mol

C=C(C)C(N)CC(=O)OC + chlorine (ClCl) -> COC(=O)Cl + C=C(C)C(N)CCl
Broken: C-C in C=C(C)C(N)CC(=O)OC 398.8, Cl-Cl in chlorine (ClCl) 242.0
Formed: C-Cl in COC(=O)Cl 359.7, C-Cl in C=C(C)C(N)CCl 359.2
ΔH = 640.8 - 718.9 = -78.1 kJ/mol